Calculated electron affinities of radicals (isolated molecules, 298.15 K, from a machine-learned potential, ±2 kJ/mol)

radical: anion | electron affinity (kJ/mol)
- [CH2]C(=O)CC(N)C[N+](=O)[O-]: [CH2-]C(=O)CC(N)C[N+](=O)[O-] | 242.1
- CC(=O)[CH]C(N)C[N+](=O)[O-]: CC(=O)[CH-]C(N)C[N+](=O)[O-] | 240.9
- CC(=O)CC([NH])C[N+](=O)[O-]: CC(=O)CC([NH-])C[N+](=O)[O-] | 183.9